Conformers (calculated, isolated molecules, atoms numbered as in the SMILES, hydrogens last, ±0.4 kJ/mol)

CP(C)/C(Cc1ccc(C#N)cc1)=N/O

| conformer | shape | energy above the lowest (kJ/mol) |
| --- | --- | --- |
| 1 | C1-P2-C4-C5 -167°; P2-C4-C5-C6 94°; C4-C5-C6-C7 44°; C4-N14-O15-H28 -176° | 0.00 |
| 2 | C1-P2-C4-C5 -68°; P2-C4-C5-C6 92°; C4-C5-C6-C7 -134°; C4-N14-O15-H28 -176° | 0.03 |
| 3 | C1-P2-C4-C5 -74°; P2-C4-C5-C6 -96°; C4-C5-C6-C7 -106°; C4-N14-O15-H28 180° | 1.53 |
| 4 | C1-P2-C4-C5 -77°; P2-C4-C5-C6 -83°; C4-C5-C6-C7 101°; C4-N14-O15-H28 177° | 2.12 |

CP(C)/C(Cc1ccncc1)=N/O

| conformer | shape | energy above the lowest (kJ/mol) |
| --- | --- | --- |
| 1 | C1-P2-C4-C5 65°; P2-C4-C5-C6 -94°; C4-C5-C6-C7 -41°; C4-N12-O13-H26 176° | 0.00 |
| 2 | C1-P2-C4-C5 -67°; P2-C4-C5-C6 94°; C4-C5-C6-C7 45°; C4-N12-O13-H26 -177° | 0.10 |
| 3 | C1-P2-C4-C5 -75°; P2-C4-C5-C6 -91°; C4-C5-C6-C7 -96°; C4-N12-O13-H26 180° | 2.67 |
| 4 | C1-P2-C4-C5 -73°; P2-C4-C5-C6 -80°; C4-C5-C6-C7 -67°; C4-N12-O13-H26 178° | 3.52 |